## Conformers of NC[C@H](CO)c1ccccc1 (calculated, gas phase, atoms numbered as in the SMILES, hydrogens last, ±0.004 eV)

| conformer | shape | relative energy (eV) |
| --- | --- | --- |
| 1 | H12-N1-C2-C3 171°; N1-C2-C3-C4 -60°; C2-C3-C4-O5 69°; C3-C4-O5-H19 -48°; C2-C3-C6-C7 -119°; hydrogen bond O5-H···N1 1.97 Å | 0.000 |
| 2 | H12-N1-C2-C3 -179°; N1-C2-C3-C4 -44°; C2-C3-C4-O5 -39°; C3-C4-O5-H19 69°; C2-C3-C6-C7 77°; hydrogen bond O5-H···N1 2.21 Å | 0.058 |
| 3 | H12-N1-C2-C3 179°; N1-C2-C3-C4 -174°; C2-C3-C4-O5 176°; C3-C4-O5-H19 56°; C2-C3-C6-C7 -119° | 0.075 |
| 4 | H12-N1-C2-C3 -58°; N1-C2-C3-C4 -178°; C2-C3-C4-O5 175°; C3-C4-O5-H19 58°; C2-C3-C6-C7 61° | 0.076 |
| 5 | H12-N1-C2-C3 67°; N1-C2-C3-C4 47°; C2-C3-C4-O5 43°; C3-C4-O5-H19 -73°; C2-C3-C6-C7 -101° | 0.088 |